One bond to hydrogen stretched or pressed: calculated positions (Å) and forces (kJ/mol/Å, ±0.9); atoms in the order of the SMILES, hydrogens last

| molecule | bond | relaxed length (Å) | length (Å) | force on H, away from its neighbour (kJ/mol/Å) | energy above the relaxed shape (kJ/mol) |
| --- | --- | --- | --- | --- | --- |
| C[Si](C)(C)[C@@H]1COC(=O)[C@@H]1S(C)(=O)=O | C4–H23 | 1.093 | 1.311 | -376.1 | 50.3 |
| COc1ccc([C@@H](C)N)cc1 | N9–H22 | 1.012 | 1.216 | -455.5 | 57.4 |
| C=C/C=C(\C(=O)C(=C)C)c1ccccc1 | C1–H16 | 1.082 | 1.407 | -456.9 | 100.1 |
| CC(=O)N[C@@H](N)Cc1ccc(C(F)(F)F)cc1 | C1–H20 | 1.087 | 1.195 | -260.3 | 15.6 |

C[Si](C)(C)[C@@H]1COC(=O)[C@@H]1S(C)(=O)=O

| atom | x (Å) | y (Å) | z (Å) | Fx (kJ/mol/Å) | Fy (kJ/mol/Å) | Fz (kJ/mol/Å) |
| --- | --- | --- | --- | --- | --- | --- |
| C1 | 1.177 | 2.073 | 1.361 | 0.2 | -3.1 | -1.2 |
| Si2 | -0.405 | 1.473 | 0.583 | -1.4 | 20.0 | 8.4 |
| C3 | -1.302 | 2.915 | -0.207 | -0.1 | -0.5 | -3.6 |
| C4 | -1.550 | 0.671 | 1.810 | -108.4 | 228.2 | 200.5 |
| C5 | 0.022 | 0.380 | -0.923 | -0.8 | -0.2 | -0.9 |
| C6 | -1.190 | -0.105 | -1.719 | 1.0 | -2.4 | 0.6 |
| O7 | -0.694 | -1.128 | -2.612 | -0.1 | -0.3 | -0.2 |
| C8 | 0.464 | -1.627 | -2.163 | 2.1 | -1.4 | -1.1 |
| O9 | 1.052 | -2.524 | -2.698 | -1.6 | 1.7 | 1.2 |
| C10 | 0.895 | -0.879 | -0.901 | -1.8 | -2.2 | -0.7 |
| S11 | 0.603 | -1.913 | 0.533 | 1.1 | -2.9 | -1.9 |
| C12 | 1.609 | -3.335 | 0.269 | -1.5 | 0.6 | 2.0 |
| O13 | 1.120 | -1.210 | 1.673 | -1.2 | 1.3 | 1.9 |
| O14 | -0.778 | -2.306 | 0.505 | 1.1 | 2.1 | 0.3 |
| H15 | 1.722 | 1.248 | 1.815 | 0.1 | 1.0 | 0.2 |
| H16 | 1.821 | 2.555 | 0.623 | -0.1 | -0.1 | 0.0 |
| H17 | 0.960 | 2.808 | 2.138 | -0.8 | -0.2 | 0.2 |
| H18 | -0.703 | 3.391 | -0.986 | -0.6 | -1.0 | 1.3 |
| H19 | -2.249 | 2.606 | -0.654 | 0.8 | 0.2 | 0.5 |
| H20 | -1.531 | 3.673 | 0.543 | 0.4 | -0.5 | 1.0 |
| H21 | -1.052 | -0.099 | 2.394 | -5.6 | 10.9 | 14.9 |
| H22 | -2.412 | 0.219 | 1.319 | -10.1 | 11.5 | 11.9 |
| H23 | -1.998 | 1.590 | 2.630 | 128.3 | -264.2 | -235.0 |
| H24 | 0.568 | 1.076 | -1.572 | -1.1 | 0.3 | 2.0 |
| H25 | -1.632 | 0.670 | -2.335 | -0.8 | 0.9 | -0.1 |
| H26 | -1.947 | -0.566 | -1.087 | -0.6 | -0.1 | -0.7 |
| H27 | 1.965 | -0.684 | -0.923 | 1.4 | 0.4 | 0.2 |
| H28 | 2.650 | -3.027 | 0.231 | 0.3 | 0.1 | 0.0 |
| H29 | 1.430 | -3.968 | 1.136 | 0.3 | 0.2 | -0.4 |
| H30 | 1.309 | -3.829 | -0.649 | -0.4 | -0.3 | -1.6 |

COc1ccc([C@@H](C)N)cc1

| atom | x (Å) | y (Å) | z (Å) | Fx (kJ/mol/Å) | Fy (kJ/mol/Å) | Fz (kJ/mol/Å) |
| --- | --- | --- | --- | --- | --- | --- |
| C1 | 3.778 | 0.623 | 1.731 | 1.0 | -1.3 | 0.1 |
| O2 | 3.049 | -0.497 | 1.272 | -1.2 | 0.5 | -0.2 |
| C3 | 1.794 | -0.262 | 0.798 | 3.3 | -1.5 | 0.4 |
| C4 | 1.200 | 0.992 | 0.730 | -1.7 | 2.0 | -0.4 |
| C5 | -0.099 | 1.105 | 0.227 | 0.6 | 5.1 | 2.7 |
| C6 | -0.809 | -0.001 | -0.209 | -3.1 | -10.6 | 3.5 |
| C7 | -2.197 | 0.138 | -0.784 | -22.7 | 17.2 | -13.2 |
| C8 | -2.196 | -0.067 | -2.293 | -1.3 | 3.4 | -0.7 |
| N9 | -3.078 | -0.865 | -0.183 | -375.8 | 7.2 | -173.3 |
| C10 | -0.193 | -1.256 | -0.130 | -1.5 | 0.7 | -0.7 |
| C11 | 1.090 | -1.388 | 0.365 | 1.5 | -1.9 | 1.2 |
| H12 | 3.269 | 1.111 | 2.564 | -0.1 | 0.4 | -0.2 |
| H13 | 3.937 | 1.347 | 0.930 | -0.3 | 0.2 | -0.2 |
| H14 | 4.736 | 0.240 | 2.067 | -1.1 | 0.6 | -0.4 |
| H15 | 1.718 | 1.877 | 1.065 | -0.1 | -0.6 | -0.6 |
| H16 | -0.558 | 2.085 | 0.184 | 0.2 | -1.3 | -0.4 |
| H17 | -2.532 | 1.164 | -0.580 | 3.1 | -1.5 | -0.7 |
| H18 | -1.552 | 0.665 | -2.779 | 0.8 | -0.3 | -0.2 |
| H19 | -3.204 | 0.039 | -2.697 | 2.3 | 0.1 | 2.7 |
| H20 | -1.834 | -1.065 | -2.531 | 0.7 | -2.2 | -0.6 |
| H21 | -3.130 | -0.730 | 0.818 | -24.0 | 9.9 | 5.9 |
| H22 | -4.206 | -0.749 | -0.621 | 420.1 | -26.0 | 175.4 |
| H23 | -0.742 | -2.131 | -0.449 | 0.1 | -0.9 | -0.4 |
| H24 | 1.570 | -2.354 | 0.431 | -0.2 | 1.0 | 0.0 |

C=C/C=C(\C(=O)C(=C)C)c1ccccc1

| atom | x (Å) | y (Å) | z (Å) | Fx (kJ/mol/Å) | Fy (kJ/mol/Å) | Fz (kJ/mol/Å) |
| --- | --- | --- | --- | --- | --- | --- |
| C1 | -2.611 | -3.381 | -0.630 | 229.7 | -288.3 | 116.9 |
| C2 | -2.126 | -2.135 | -0.705 | 30.4 | -34.5 | 14.5 |
| C3 | -0.756 | -1.811 | -0.361 | 5.8 | 7.0 | 0.6 |
| C4 | -0.213 | -0.578 | -0.396 | -1.1 | -0.9 | 1.2 |
| C5 | -1.022 | 0.595 | -0.880 | 1.8 | 1.2 | -1.3 |
| O6 | -1.364 | 0.678 | -2.046 | -0.7 | -0.5 | 0.5 |
| C7 | -1.398 | 1.661 | 0.089 | -0.8 | -0.6 | 0.8 |
| C8 | -1.207 | 1.479 | 1.400 | 0.7 | 0.9 | 0.1 |
| C9 | -2.032 | 2.884 | -0.496 | 0.7 | -0.9 | -2.5 |
| C10 | 1.184 | -0.307 | -0.007 | -2.6 | 2.0 | -3.1 |
| C11 | 1.900 | 0.712 | -0.642 | 1.3 | 0.1 | -0.8 |
| C12 | 3.224 | 0.966 | -0.304 | -0.9 | 0.4 | 0.6 |
| C13 | 3.850 | 0.212 | 0.682 | -0.8 | -1.3 | -0.6 |
| C14 | 3.143 | -0.796 | 1.330 | 2.9 | 1.3 | 0.1 |
| C15 | 1.821 | -1.051 | 0.991 | -1.3 | -2.5 | 2.5 |
| H16 | -1.801 | -4.452 | -0.210 | -262.0 | 348.6 | -136.4 |
| H17 | -3.635 | -3.602 | -0.893 | 8.5 | -27.1 | 6.9 |
| H18 | -2.769 | -1.331 | -1.043 | -6.5 | -4.8 | -1.5 |
| H19 | -0.130 | -2.642 | -0.053 | -4.2 | -0.5 | -1.0 |
| H20 | -1.507 | 2.232 | 2.116 | 0.0 | 0.0 | 0.1 |
| H21 | -0.750 | 0.578 | 1.784 | 0.0 | -0.7 | 0.3 |
| H22 | -1.356 | 3.366 | -1.202 | -0.5 | -0.4 | 0.8 |
| H23 | -2.292 | 3.592 | 0.287 | -0.1 | 1.4 | 1.5 |
| H24 | -2.928 | 2.620 | -1.054 | -0.5 | 0.1 | -0.3 |
| H25 | 1.426 | 1.293 | -1.422 | -0.2 | -0.1 | 0.5 |
| H26 | 3.765 | 1.751 | -0.813 | -0.1 | 0.0 | -0.3 |
| H27 | 4.879 | 0.411 | 0.947 | 0.5 | 0.4 | 0.6 |
| H28 | 3.619 | -1.377 | 2.107 | -0.3 | 0.0 | -0.3 |
| H29 | 1.271 | -1.818 | 1.518 | -0.2 | -0.3 | -0.2 |

CC(=O)N[C@@H](N)Cc1ccc(C(F)(F)F)cc1

| atom | x (Å) | y (Å) | z (Å) | Fx (kJ/mol/Å) | Fy (kJ/mol/Å) | Fz (kJ/mol/Å) |
| --- | --- | --- | --- | --- | --- | --- |
| C1 | -3.670 | 2.307 | 2.714 | -138.4 | 116.6 | -146.5 |
| C2 | -2.398 | 1.951 | 1.986 | -7.3 | 5.4 | -7.1 |
| O3 | -1.720 | 2.789 | 1.414 | 3.2 | 0.4 | 0.1 |
| N4 | -2.041 | 0.641 | 2.022 | 0.8 | -0.5 | 0.9 |
| C5 | -0.857 | 0.158 | 1.344 | -2.2 | -1.0 | 0.1 |
| N6 | -0.527 | -1.123 | 1.943 | -1.1 | 0.7 | 1.3 |
| C7 | -1.111 | -0.014 | -0.156 | -0.4 | 2.0 | 0.8 |
| C8 | 0.149 | -0.358 | -0.895 | 2.2 | -1.6 | -1.0 |
| C9 | 1.107 | 0.631 | -1.137 | -0.6 | 1.3 | 1.3 |
| C10 | 2.302 | 0.323 | -1.770 | -1.2 | -1.2 | -0.3 |
| C11 | 2.551 | -0.986 | -2.173 | 1.4 | 0.7 | 0.6 |
| C12 | 3.864 | -1.333 | -2.806 | 1.9 | -1.1 | 1.7 |
| F13 | 3.764 | -2.382 | -3.629 | -0.4 | -0.3 | -0.6 |
| F14 | 4.787 | -1.652 | -1.884 | -1.4 | 1.1 | -1.7 |
| F15 | 4.364 | -0.315 | -3.515 | -0.3 | 0.2 | 0.2 |
| C16 | 1.609 | -1.981 | -1.945 | -2.3 | 2.9 | 1.7 |
| C17 | 0.414 | -1.662 | -1.308 | 1.8 | -0.5 | -0.9 |
| H18 | -3.420 | 2.974 | 3.536 | -5.7 | 5.1 | -6.3 |
| H19 | -4.195 | 1.439 | 3.106 | -5.7 | 3.3 | -5.6 |
| H20 | -4.383 | 2.904 | 1.963 | 154.8 | -130.3 | 163.7 |
| H21 | -2.659 | -0.051 | 2.407 | -0.1 | -0.3 | -0.2 |
| H22 | -0.089 | 0.924 | 1.474 | 0.3 | 0.5 | 0.1 |
| H23 | -0.129 | -0.986 | 2.863 | 0.1 | -0.1 | -0.2 |
| H24 | 0.175 | -1.591 | 1.385 | 1.0 | -0.6 | -0.7 |
| H25 | -1.515 | 0.929 | -0.523 | -0.6 | 0.6 | -0.1 |
| H26 | -1.863 | -0.792 | -0.289 | -0.1 | -0.5 | -0.1 |
| H27 | 0.906 | 1.649 | -0.830 | 0.4 | -1.0 | -0.4 |
| H28 | 3.034 | 1.094 | -1.959 | 0.3 | 0.2 | -0.2 |
| H29 | 1.803 | -2.993 | -2.266 | 0.2 | -1.7 | -0.9 |
| H30 | -0.324 | -2.435 | -1.139 | -0.4 | 0.0 | 0.2 |